**Calculated geometry and vibrations of C[C@@H]1C[C@@H](O)[C@H](C(N)=O)C[C@](F)(OC(F)(F)F)O1, C9H13F4NO4 (isolated molecules, Å, at the energy minimum)**

31
C9H13F4NO4
O -1.113 -1.102 0.566
C -0.209 -1.512 -0.476
C 1.224 -1.163 -0.090
H 2.609 0.463 0.013
C 1.372 2.692 -0.306
O 1.285 3.444 0.646
H -0.147 -3.504 0.316
H -0.625 2.141 1.143
O -2.218 0.415 1.781
F -4.068 0.150 2.845
H 1.903 -1.903 -0.522
H 1.312 -1.260 0.993
F -2.794 -1.560 2.645
H 0.195 -3.394 -1.419
C 0.669 1.332 -0.350
C 1.699 0.211 -0.541
C -3.223 -0.463 2.031
N 2.088 2.990 -1.417
H 2.244 2.286 -2.117
H 2.702 -0.425 -2.101
C -1.381 0.231 0.674
C -0.210 1.171 0.882
F -2.071 0.638 -0.448
H 0.355 0.829 1.747
H -1.465 -3.215 -0.826
C -0.421 -3.002 -0.611
O 1.989 0.199 -1.945
H 0.037 1.327 -1.241
H 2.637 3.830 -1.406
H -0.491 -1.012 -1.405
F -3.882 -0.834 0.942

Vibrational wavenumbers, cm⁻¹: 37, 48, 53, 72, 88, 127, 139, 146, 191, 233, 243, 262, 277, 302, 324, 337, 356, 364, 377, 395, 411, 428, 491, 517, 542, 551, 584, 609, 613, 644, 663, 699, 730, 753, 811, 839, 879, 897, 911, 954, 964, 1008, 1026, 1074, 1106, 1114, 1132, 1145, 1160, 1168, 1180, 1216, 1231, 1243, 1250, 1267, 1280, 1298, 1321, 1333, 1337, 1374, 1386, 1392, 1418, 1425, 1432, 1441, 1473, 1492, 1496, 1508, 1628, 1764, 3010, 3038, 3048, 3061, 3066, 3087, 3092, 3129, 3143, 3146, 3580, 3725, 3832
Zero-point energy: 6.443 eV
Entropy at 298.15 K (vibrations below 60 cm^-1 counted as 60): 553.3 J/(mol K)
Rotational constants (GHz): 0.696, 0.274, 0.219